Reaction enthalpies from bond strengths (computed, isolated molecules, 298.15 K, bond dissociation enthalpies in kJ/mol, machine-learned potential, ±2 kJ/mol)

NC(=O)CC(=S)C(=O)O + [H][H] → O=C(O)C=S + CC(N)=O
Broken: C-C in NC(=O)CC(=S)C(=O)O 342.2, H-H in [H][H] 435.4
Formed: C-H in O=C(O)C=S 378.8, C-H in CC(N)=O 412.2
ΔH = 777.6 - 791.0 = -13.4 kJ/mol

NC(=O)CC=S + ClCl → NC(=O)CCl + S=CCl
Broken: C-C in NC(=O)CC=S 338.1, Cl-Cl in ClCl 242.0
Formed: C-Cl in NC(=O)CCl 335.7, C-Cl in S=CCl 332.5
ΔH = 580.1 - 668.2 = -88.1 kJ/mol

NCC(=S)Br + N → NCN + S=CBr
Broken: C-C in NCC(=S)Br 327.5, N-H in N 448.6
Formed: C-N in NCN 342.5, C-H in S=CBr 383.9
ΔH = 776.1 - 726.4 = 49.7 kJ/mol

NCC(=S)CC1CCC1 + BrBr → BrC1CCC1 + NCC(=S)CBr
Broken: C-C in NCC(=S)CC1CCC1 309.5, Br-Br in BrBr 192.5
Formed: C-Br in BrC1CCC1 305.6, C-Br in NCC(=S)CBr 213.4
ΔH = 502.0 - 519.0 = -17.0 kJ/mol

O=C(O)C(=S)CCCl + BrBr → O=C(O)Br + S=C(Br)CCCl
Broken: C-C in O=C(O)C(=S)CCCl 343.7, Br-Br in BrBr 192.5
Formed: C-Br in O=C(O)Br 287.7, C-Br in S=C(Br)CCCl 265.9
ΔH = 536.2 - 553.6 = -17.4 kJ/mol